Calculated conformers (isolated molecules, atoms numbered as in the SMILES, hydrogens last, from a machine-learned potential, ±0.4 kJ/mol):

Nc1ccc([C@H](O)[C@H](O)Cc2ccco2)cc1:

conformer	shape	relative energy (kJ/mol)
1	H18-N1-C2-C3 -27°; C4-C5-C6-O7 14°; C5-C6-O7-H23 -171°; C5-C6-C8-O9 179°; C6-C8-O9-H25 -164°; hydrogen bond O7-H···O9 2.19 Å	0.00
2	H18-N1-C2-C3 -29°; C4-C5-C6-O7 -165°; C5-C6-O7-H23 -172°; C5-C6-C8-O9 -179°; C6-C8-O9-H25 -165°; hydrogen bond O7-H···O9 2.22 Å	0.42
3	H18-N1-C2-C3 26°; C4-C5-C6-O7 -122°; C5-C6-O7-H23 40°; C5-C6-C8-O9 70°; C6-C8-O9-H25 51°; hydrogen bond O9-H···O7 2.19 Å	2.92
4	H18-N1-C2-C3 26°; C4-C5-C6-O7 -138°; C5-C6-O7-H23 43°; C5-C6-C8-O9 64°; C6-C8-O9-H25 50°; hydrogen bond O9-H···O7 2.23 Å	6.80
5	H18-N1-C2-C3 -27°; C4-C5-C6-O7 -133°; C5-C6-O7-H23 42°; C5-C6-C8-O9 69°; C6-C8-O9-H25 53°	8.39

Nc1ccc(C[C@H](O)[C@H](O)OC(F)(F)F)cc1:

conformer	shape	relative energy (kJ/mol)
1	H18-N1-C2-C3 -155°; C4-C5-C6-C7 -97°; C5-C6-C7-O8 -177°; C6-C7-O8-H25 -55°; C6-C7-C9-O10 178°; hydrogen bond O10-H···O8 2.20 Å	0.00
2	H18-N1-C2-C3 -26°; C4-C5-C6-C7 -77°; C5-C6-C7-O8 66°; C6-C7-O8-H25 -83°; C6-C7-C9-O10 73°; hydrogen bond O8-H···O10 2.27 Å	4.83
3	H18-N1-C2-C3 27°; C4-C5-C6-C7 -81°; C5-C6-C7-O8 -65°; C6-C7-O8-H25 -54°; C6-C7-C9-O10 180°; hydrogen bond O10-H···O8 2.21 Å	7.07
4	H18-N1-C2-C3 157°; C4-C5-C6-C7 -101°; C5-C6-C7-O8 178°; C6-C7-O8-H25 67°; C6-C7-C9-O10 173°; hydrogen bond O10-H···O8 2.12 Å	8.25
5	H18-N1-C2-C3 -156°; C4-C5-C6-C7 -102°; C5-C6-C7-O8 178°; C6-C7-O8-H25 65°; C6-C7-C9-O10 173°; hydrogen bond O10-H···O8 2.13 Å	8.50

Nc1ccc(C[C@H](O)[C@@H](O)OC(F)(F)F)cc1:

conformer	shape	relative energy (kJ/mol)
1	H18-N1-C2-C3 -157°; C4-C5-C6-C7 -80°; C5-C6-C7-O8 -57°; C6-C7-O8-H25 46°; C6-C7-C9-O10 73°; hydrogen bond O10-H···O8 2.09 Å	0.00
2	H18-N1-C2-C3 -156°; C4-C5-C6-C7 -96°; C5-C6-C7-O8 -70°; C6-C7-O8-H25 166°; C6-C7-C9-O10 66°; hydrogen bond O10-H···O8 2.21 Å	0.99
3	H18-N1-C2-C3 -28°; C4-C5-C6-C7 80°; C5-C6-C7-O8 -69°; C6-C7-O8-H25 -178°; C6-C7-C9-O10 174°	4.50
4	H18-N1-C2-C3 -156°; C4-C5-C6-C7 -82°; C5-C6-C7-O8 56°; C6-C7-O8-H25 -59°; C6-C7-C9-O10 -49°	8.06
5	H18-N1-C2-C3 -27°; C4-C5-C6-C7 -98°; C5-C6-C7-O8 -71°; C6-C7-O8-H25 162°; C6-C7-C9-O10 65°; hydrogen bond O10-H···O8 2.21 Å	9.26